**Electron affinities of radicals (calculated, gas phase, 298.15 K, ±0.5 kcal/mol)**

radical	anion	electron affinity (kcal/mol)
[NH]c1ccco1	[NH-]c1ccco1	28.3
COC(=O)[CH]OC(=O)NCS	COC(=O)[CH-]OC(=O)NCS	49.6
COC(=O)COC(=O)NC[S]	COC(=O)COC(=O)NC[S-]	59.4
COC(=O)COC(=O)[N]CS	COC(=O)COC(=O)[N-]CS	73.8